Computed vibrations (gas phase, harmonic)

C=C/C(=C\SC)C1CC1, C8H12S

Harmonic vibrations (cm^-1): 39, 72, 108, 135, 156, 174, 192, 246, 325, 356, 435, 484, 574, 727, 740, 752, 793, 823, 848, 850, 925, 926, 948, 976, 998, 1023, 1034, 1053, 1083, 1115, 1138, 1203, 1208, 1240, 1310, 1334, 1360, 1419, 1456, 1471, 1477, 1491, 1514, 1615, 1669, 3050, 3140, 3142, 3144, 3153, 3153, 3154, 3163, 3165, 3231, 3244, 3247
Zero-point energy: 465.4 kJ/mol
Entropy at 298.15 K (vibrations below 60 cm^-1 counted as 60): 425.7 J/(mol K)
Rotational constants (GHz): 2.123, 0.830, 0.630

C=C/C(=C/[SiH3])C1CC1, C7H12Si

Harmonic vibrations (cm^-1): 75, 104, 149, 169, 196, 212, 251, 307, 410, 500, 544, 620, 664, 719, 751, 804, 824, 835, 871, 929, 934, 948, 950, 969, 976, 1018, 1033, 1060, 1091, 1114, 1132, 1176, 1206, 1225, 1317, 1330, 1429, 1448, 1471, 1514, 1613, 1667, 2234, 2247, 2260, 3113, 3143, 3145, 3150, 3151, 3162, 3232, 3245, 3250
Zero-point energy: 430.0 kJ/mol
Entropy at 298.15 K (vibrations below 60 cm^-1 counted as 60): 397.2 J/(mol K)
Rotational constants (GHz): 2.479, 1.234, 0.867

C=C/C(=C\c1ccc(OC)cc1)C1CC1, C14H16O

Harmonic vibrations (cm^-1): 40, 47, 64, 84, 100, 159, 176, 184, 227, 250, 271, 298, 348, 404, 416, 433, 472, 496, 534, 563, 600, 644, 714, 746, 767, 781, 807, 828, 835, 844, 857, 892, 923, 928, 943, 961, 978, 1028, 1033, 1035, 1052, 1082, 1084, 1111, 1127, 1138, 1183, 1196, 1204, 1209, 1214, 1230, 1261, 1288, 1318, 1335, 1337, 1363, 1418, 1446, 1461, 1471, 1480, 1506, 1514, 1518, 1551, 1618, 1641, 1661, 1681, 3022, 3089, 3141, 3148, 3152, 3154, 3155, 3159, 3175, 3178, 3190, 3206, 3220, 3230, 3244, 3245
Zero-point energy: 688.5 kJ/mol
Entropy at 298.15 K (vibrations below 60 cm^-1 counted as 60): 500.9 J/(mol K)
Rotational constants (GHz): 1.528, 0.257, 0.235

C=C/C(=C/c1ccco1)C1CC1, C11H12O

Harmonic vibrations (cm^-1): 50, 78, 94, 138, 180, 193, 228, 285, 345, 364, 393, 525, 607, 612, 667, 714, 745, 751, 780, 810, 822, 828, 881, 897, 902, 921, 931, 952, 962, 1016, 1032, 1043, 1065, 1086, 1110, 1116, 1127, 1170, 1195, 1206, 1224, 1247, 1274, 1324, 1346, 1412, 1448, 1454, 1472, 1514, 1527, 1608, 1653, 1667, 3135, 3143, 3148, 3149, 3161, 3162, 3230, 3243, 3252, 3261, 3284, 3292
Zero-point energy: 523.1 kJ/mol
Entropy at 298.15 K (vibrations below 60 cm^-1 counted as 60): 431.7 J/(mol K)
Rotational constants (GHz): 1.988, 0.574, 0.470

C=C/C(=C\c1cccs1)C1CC1, C11H12S

Harmonic vibrations (cm^-1): 41, 70, 85, 91, 174, 199, 203, 260, 316, 383, 420, 479, 505, 580, 583, 611, 707, 732, 755, 762, 804, 809, 836, 848, 870, 885, 918, 921, 932, 940, 1030, 1033, 1053, 1062, 1084, 1094, 1112, 1138, 1151, 1205, 1218, 1255, 1275, 1320, 1361, 1392, 1421, 1457, 1471, 1473, 1514, 1562, 1636, 1675, 3142, 3148, 3154, 3155, 3166, 3176, 3215, 3228, 3231, 3245, 3247, 3255
Zero-point energy: 514.8 kJ/mol
Entropy at 298.15 K (vibrations below 60 cm^-1 counted as 60): 446.3 J/(mol K)
Rotational constants (GHz): 1.666, 0.452, 0.382

C=C/C=C(/C(C)C)C1CC1, C10H16

Harmonic vibrations (cm^-1): 57, 62, 112, 146, 183, 190, 243, 251, 303, 321, 335, 388, 416, 464, 542, 645, 675, 742, 804, 827, 876, 907, 922, 930, 936, 946, 972, 984, 1029, 1053, 1058, 1084, 1105, 1134, 1143, 1162, 1201, 1208, 1223, 1248, 1319, 1325, 1332, 1367, 1398, 1417, 1420, 1462, 1473, 1498, 1499, 1511, 1515, 1521, 1639, 1694, 3014, 3031, 3034, 3104, 3109, 3115, 3119, 3136, 3142, 3144, 3148, 3164, 3187, 3228, 3240, 3241
Zero-point energy: 612.3 kJ/mol
Entropy at 298.15 K (vibrations below 60 cm^-1 counted as 60): 435.2 J/(mol K)
Rotational constants (GHz): 1.440, 1.071, 0.688